Proton affinities (calculated, isolated molecules, 298.15 K, machine-learned potential, ±2 kJ/mol):

C#Cc1cc(C(C)=O)no1:

| ion formed | atom | proton affinity (kJ/mol) |
| --- | --- | --- |
| C#Cc1cc(C(C)=O)[nH+]o1 | N | 841 |
| C#Cc1cc(C(C)=[OH+])no1 | O | 813 |

C#Cc1cc(C(F)(F)F)no1:

| ion formed | atom | proton affinity (kJ/mol) |
| --- | --- | --- |
| C#Cc1cc(C(F)(F)F)[nH+]o1 | N | 810 |

C#Cc1cc(C(N)=O)no1:

| ion formed | atom | proton affinity (kJ/mol) |
| --- | --- | --- |
| C#Cc1cc(C(N)=[OH+])no1 | O | 851 |
| C#Cc1cc(C(N)=O)[nH+]o1 | N | 839 |

C#Cc1cc(C2CC2)no1:

| ion formed | atom | proton affinity (kJ/mol) |
| --- | --- | --- |
| C#Cc1cc(C2CC2)[nH+]o1 | N | 888 |

C#Cc1cc(C2CC2)on1:

| ion formed | atom | proton affinity (kJ/mol) |
| --- | --- | --- |
| C#Cc1cc(C2CC2)o[nH+]1 | N | 889 |

C#Cc1cc(C=O)no1:

| ion formed | atom | proton affinity (kJ/mol) |
| --- | --- | --- |
| C#Cc1cc(C=O)[nH+]o1 | N | 822 |
| C#Cc1cc(C=[OH+])no1 | O | 775 |

C#Cc1cc(CC)no1:

| ion formed | atom | proton affinity (kJ/mol) |
| --- | --- | --- |
| C#Cc1cc(CC)[nH+]o1 | N | 877 |

C#Cc1cc(CC)on1:

| ion formed | atom | proton affinity (kJ/mol) |
| --- | --- | --- |
| C#Cc1cc(CC)o[nH+]1 | N | 878 |

C#Cc1cc(Cc2ccccc2)no1:

| ion formed | atom | proton affinity (kJ/mol) |
| --- | --- | --- |
| C#Cc1cc(Cc2ccccc2)[nH+]o1 | N | 894 |

C#Cc1cc(Cc2ccccc2)on1:

| ion formed | atom | proton affinity (kJ/mol) |
| --- | --- | --- |
| C#Cc1cc(Cc2ccccc2)o[nH+]1 | N | 884 |

C#Cc1cc(Cl)no1:

| ion formed | atom | proton affinity (kJ/mol) |
| --- | --- | --- |
| C#Cc1cc(Cl)[nH+]o1 | N | 833 |